Tautomers (computed, gas phase, 298.15 K, machine-learned potential, ±0.8 kcal/mol)

tautomer A: tautomer B, ΔH (A to B) (kcal/mol), ΔG (A to B) (kcal/mol), B at equilibrium (%)
CN(C)C(=NO)N(O)c1oc(C(F)(F)Cl)cc1F: CN(C)C(N=O)N(O)c1oc(C(F)(F)Cl)cc1F, 21.6, 21.2, <1